Calculated isomers (isolated molecules, 298.15 K)

C9H11NO3 (±0.2 kcal/mol)

| isomer | relative enthalpy (kcal/mol) |
| --- | --- |
| CC#C/C=N/OC(=O)CCC(C)=O | 0.1 |
| CC#C/C=N\OC(=O)CCC(C)=O | 0.0 |

C8H17O4P (±0.2 kcal/mol)

| isomer | relative enthalpy (kcal/mol) |
| --- | --- |
| CO[C@H]1CCC[C@H]1P(=O)(OC)OC | 0.1 |
| CO[C@H]1CCC[C@@H]1P(=O)(OC)OC | 0.0 |

C12H19OPS (±0.7 kcal/mol)

| isomer | relative enthalpy (kcal/mol) |
| --- | --- |
| C#C[C@H]1CC[C@H](P(C)C)[C@@H]2SCOC[C@@H]21 | 39.2 |
| CSc1c([C@H](C)CO)cccc1P(C)C | 0.0 |

C11H14ClNO2 (±0.7 kcal/mol)

| isomer | relative enthalpy (kcal/mol) |
| --- | --- |
| Cc1cc(C(=O)O)nc(C(C)(C)C)c1Cl | 0.0 |
| NCCC(=O)C[C@H](O)c1ccc(Cl)cc1 | 22.0 |
| C[C@H](Cc1ccc(Cl)cc1)OC(=O)CN | 11.1 |
| NC[C@H](CC(=O)O)Cc1ccc(Cl)cc1 | 5.5 |
| COc1ccc(CC[C@H](Cl)C(N)=O)cc1 | 13.8 |
| N[C@H]1[C@@H](Cl)[C@]1(CCO)Oc1ccccc1 | 54.2 |
| CC(C)(C)c1cc(COCCl)c(C#N)o1 | 45.3 |
| CCOc1ccc(C=O)c(Cl)c1N(C)C | 47.5 |

C12H24S2Si (±0.2 kcal/mol)

| isomer | relative enthalpy (kcal/mol) |
| --- | --- |
| C[Si](C)(C)[C@]12CCCCS[C@H]1CSCC2 | 0.0 |
| C[Si](C)(C)[C@]12CCCCS[C@@H]1CSCC2 | 0.9 |

C7H6N6 (±0.6 kcal/mol)

| isomer | relative enthalpy (kcal/mol) |
| --- | --- |
| CNc1nc2[nH]cnc2nc1C#N | 0.0 |
| C(=N\c1cnccn1)/c1nc[nH]n1 | 23.0 |
| C(=C/c1nnn[nH]1)/c1ncccn1 | 36.2 |

C7H10O3 (±0.5 kcal/mol)

| isomer | relative enthalpy (kcal/mol) |
| --- | --- |
| COC(=O)/C=C/C[C@H]1CO1 | 40.6 |
| COC(=O)/C=C/C=C/CO | 25.8 |
| CO/C=C/C=C/CC(=O)O | 23.2 |
| O=C(O)C/C=C/C=C/CO | 17.4 |
| CO/C=C/C=C\OC(C)=O | 30.2 |
| C=CC(=O)OCCC(C)=O | 11.5 |
| CC/C=C/C(=O)OCC=O | 18.3 |
| CC(=O)O/C=C\C=C\CO | 24.6 |
| CC(=O)/C=C/CCC(=O)O | 0.0 |
| COC(=O)C/C=C/[C@H]1CO1 | 41.6 |
| CC(=O)OC/C=C/[C@H]1CO1 | 39.8 |
| COC(=O)C/C=C/C(C)=O | 11.3 |

C10H15F3 (±0.2 kcal/mol)

| isomer | relative enthalpy (kcal/mol) |
| --- | --- |
| FC(F)(F)[C@H]1CCCC[C@@H]1C1CC1 | 0.0 |
| FC(F)(F)[C@H]1CCCC[C@H]1C1CC1 | 0.7 |